**Bond dissociation enthalpy by substituent (computed, gas phase, 298.15 K, from a machine-learned potential, ±0.03 eV)**

substituent	molecule	product	bond dissociation enthalpy (eV)
acetyl	CC(=O)C(Cl)NC(=O)c1ccccc1	CC(=O)C(Cl)[N]C(=O)c1ccccc1 + [H]	4.778
fluoro	O=C(NC(F)Cl)c1ccccc1	O=C([N]C(F)Cl)c1ccccc1 + [H]	4.692
ethyl	CCC(Cl)NC(=O)c1ccccc1	CCC(Cl)[N]C(=O)c1ccccc1 + [H]	4.649
ethynyl	C#CC(Cl)NC(=O)c1ccccc1	C#CC(Cl)[N]C(=O)c1ccccc1 + [H]	4.728
methylsulfonyl	CS(=O)(=O)C(Cl)NC(=O)c1ccccc1	CS(=O)(=O)C(Cl)[N]C(=O)c1ccccc1 + [H]	4.695

substituent	molecule	product	bond dissociation enthalpy (eV)
phenyl	COc1ncccc1-c1ccccc1	COc1ncc[c]c1-c1ccccc1 + [H]	4.875
acetamido	COc1ncccc1NC(C)=O	COc1ncc[c]c1NC(C)=O + [H]	4.925
acetyl	COc1ncccc1C(C)=O	COc1ncc[c]c1C(C)=O + [H]	4.968
dimethylphosphino	COc1ncccc1P(C)C	COc1ncc[c]c1P(C)C + [H]	4.812
amino	COc1ncccc1N	COc1ncc[c]c1N + [H]	4.907

substituent	molecule	product	bond dissociation enthalpy (eV)
H	COCCc1ccccc1	[CH2]COC + [c]1ccccc1	4.489
ethyl	CCc1cccc(CCOC)c1	CCc1c[c]ccc1 + [CH2]COC	4.487
ethynyl	C#Cc1cccc(CCOC)c1	C#Cc1c[c]ccc1 + [CH2]COC	4.506
tert-butyl	COCCc1cccc(C(C)(C)C)c1	[CH2]COC + CC(C)(C)c1c[c]ccc1	4.486
formyl	COCCc1cccc(C=O)c1	[CH2]COC + O=Cc1c[c]ccc1	4.520